Calculated conformers (isolated molecules, atoms numbered as in the SMILES, hydrogens last, machine-learned potential, ±0.1 kcal/mol)

**CC(C)(C)[C@@H]1C[C@H]1/C=C/c1ccc(N)cc1**

| conformer | shape | energy above the lowest (kcal/mol) |
| --- | --- | --- |
| 1 | C1-C2-C5-C6 32°; C6-C7-C8-C9 -147°; C8-C9-C10-C11 0°; C12-C13-N14-H34 -28° | 0.00 |
| 2 | C1-C2-C5-C6 -84°; C6-C7-C8-C9 -144°; C8-C9-C10-C11 -175°; C12-C13-N14-H34 -26° | 0.01 |
| 3 | C1-C2-C5-C6 -85°; C6-C7-C8-C9 -21°; C8-C9-C10-C11 -15°; C12-C13-N14-H34 157° | 1.11 |
| 4 | C1-C2-C5-C6 40°; C6-C7-C8-C9 -15°; C8-C9-C10-C11 -175°; C12-C13-N14-H34 156° | 1.20 |
| 5 | C1-C2-C5-C6 38°; C6-C7-C8-C9 93°; C8-C9-C10-C11 -10°; C12-C13-N14-H34 -156° | 1.29 |

**CC(C)(C)[C@@H]1C[C@H]1/C=C\c1ccc(N)cc1**

| conformer | shape | energy above the lowest (kcal/mol) |
| --- | --- | --- |
| 1 | C1-C2-C5-C6 44°; C6-C7-C8-C9 -156°; C8-C9-C10-C11 -37°; C12-C13-N14-H34 -26° | 0.00 |
| 2 | C1-C2-C5-C6 -76°; C6-C7-C8-C9 -154°; C8-C9-C10-C11 141°; C12-C13-N14-H34 -27° | 0.04 |
| 3 | C1-C2-C5-C6 -81°; C6-C7-C8-C9 -154°; C8-C9-C10-C11 142°; C12-C13-N14-H34 -156° | 0.05 |
| 4 | C1-C2-C5-C6 -74°; C6-C7-C8-C9 155°; C8-C9-C10-C11 -128°; C12-C13-N14-H34 156° | 2.04 |
| 5 | C1-C2-C5-C6 46°; C6-C7-C8-C9 156°; C8-C9-C10-C11 49°; C12-C13-N14-H34 26° | 2.06 |

**CC(C)(C)[C@@H]1C[C@@H]1/C=C/c1ccc([N+](=O)[O-])cc1**

| conformer | shape | energy above the lowest (kcal/mol) |
| --- | --- | --- |
| 1 | C1-C2-C5-C6 33°; C6-C7-C8-C9 159°; C8-C9-C10-C11 7°; C12-C13-N14-O15 0° | 0.00 |
| 2 | C1-C2-C5-C6 149°; C6-C7-C8-C9 160°; C8-C9-C10-C11 10°; C12-C13-N14-O15 178° | 0.04 |
| 3 | C1-C2-C5-C6 24°; C6-C7-C8-C9 26°; C8-C9-C10-C11 15°; C12-C13-N14-O15 -1° | 0.88 |

**CC(C)(C)[C@@H]1C[C@@H]1/C=C\c1ccc([N+](=O)[O-])cc1**

| conformer | shape | energy above the lowest (kcal/mol) |
| --- | --- | --- |
| 1 | C1-C2-C5-C6 150°; C6-C7-C8-C9 172°; C8-C9-C10-C11 29°; C12-C13-N14-O15 -179° | 0.00 |
| 2 | C1-C2-C5-C6 152°; C6-C7-C8-C9 47°; C8-C9-C10-C11 34°; C12-C13-N14-O15 179° | 2.06 |
| 3 | C1-C2-C5-C6 26°; C6-C7-C8-C9 178°; C8-C9-C10-C11 128°; C12-C13-N14-O15 0° | 2.36 |

**CC(C)(C)/C=C/[C@@H]1C[C@H]1C(N)=O**

| conformer | shape | energy above the lowest (kcal/mol) |
| --- | --- | --- |
| 1 | C1-C2-C5-C6 121°; C5-C6-C7-C8 -22°; C8-C9-C10-N11 -149°; C9-C10-N11-H28 -6° | 0.00 |
| 2 | C1-C2-C5-C6 0°; C5-C6-C7-C8 95°; C8-C9-C10-N11 -148°; C9-C10-N11-H28 -10° | 0.46 |
| 3 | C1-C2-C5-C6 122°; C5-C6-C7-C8 -25°; C8-C9-C10-N11 29°; C9-C10-N11-H28 14° | 3.09 |

**CC(C)(C)/C=C\[C@@H]1C[C@@H]1C(N)=O**

| conformer | shape | energy above the lowest (kcal/mol) |
| --- | --- | --- |
| 1 | C1-C2-C5-C6 -175°; C5-C6-C7-C8 -158°; C8-C9-C10-N11 170°; C9-C10-N11-H28 15° | 0.00 |
| 2 | C1-C2-C5-C6 -1°; C5-C6-C7-C8 -151°; C8-C9-C10-N11 168°; C9-C10-N11-H28 171° | 0.62 |
| 3 | C1-C2-C5-C6 133°; C5-C6-C7-C8 169°; C8-C9-C10-N11 166°; C9-C10-N11-H28 9° | 1.06 |
| 4 | C1-C2-C5-C6 5°; C5-C6-C7-C8 160°; C8-C9-C10-N11 11°; C9-C10-N11-H28 177° | 2.46 |
| 5 | C1-C2-C5-C6 10°; C5-C6-C7-C8 152°; C8-C9-C10-N11 -7°; C9-C10-N11-H28 -167° | 2.64 |